# Calculated electron affinities of radicals (isolated molecules, 298.15 K, ±0.5 kcal/mol)

| radical | anion | electron affinity (kcal/mol) |
| --- | --- | --- |
| CS(=O)[CH]C(=O)Cl | CS(=O)[CH-]C(=O)Cl | 76.2 |
| [CH2]S(=O)CC(=O)Oc1ccccc1 | [CH2-]S(=O)CC(=O)Oc1ccccc1 | 51.3 |
| CS(=O)[CH]C(=O)Oc1ccccc1 | CS(=O)[CH-]C(=O)Oc1ccccc1 | 66.5 |
| [CH2]S(=O)CC(N)=O | [CH2-]S(=O)CC(N)=O | 51.6 |
| CS(=O)[CH]C(N)=O | CS(=O)[CH-]C(N)=O | 58.6 |
| CS(=O)CC([NH])=O | CS(=O)CC([NH-])=O | 77.9 |
| CSC(=O)[CH]B(O)O | CSC(=O)[CH-]B(O)O | 63.0 |
| CSC(=O)CB([O])O | CSC(=O)CB([O-])O | 75.5 |
| CSC(=O)[CH]C(=O)O | CSC(=O)[CH-]C(=O)O | 75.9 |
| CSC(=O)CC([O])=O | CSC(=O)CC(=O)[O-] | 88.6 |
| CSC(=O)[CH]C(C)(C)C | CSC(=O)[CH-]C(C)(C)C | 47.1 |